**Calculated proton affinities (gas phase, 298.15 K, machine-learned potential, ±3 kJ/mol)**

COc1cccc(C(=O)OCC(C)(C)C)c1:

ion formed	atom	proton affinity (kJ/mol)
COc1cccc(C(=[OH+])OCC(C)(C)C)c1	O	870.1
COc1cccc(C(=O)[OH+]CC(C)(C)C)c1	O	786.9
C[OH+]c1cccc(C(=O)OCC(C)(C)C)c1	O	782.1

COc1cccc(C(=O)OCC(F)(F)F)c1:

ion formed	atom	proton affinity (kJ/mol)
COc1cccc(C(=[OH+])OCC(F)(F)F)c1	O	823.2
C[OH+]c1cccc(C(=O)OCC(F)(F)F)c1	O	764.4

COc1cccc(C(=O)OCC=O)c1:

ion formed	atom	proton affinity (kJ/mol)
COc1cccc(C(=[OH+])OCC=O)c1	O	851.5
C[OH+]c1cccc(C(=O)OCC=O)c1	O	779.9

COc1cccc(C(=O)OCCN)c1:

ion formed	atom	proton affinity (kJ/mol)
COc1cccc(C(=O)OCC[NH3+])c1	N	954.0
C[OH+]c1cccc(C(=O)OCCN)c1	O	780.3

COc1cccc(C(=O)OCNC(C)=O)c1:

ion formed	atom	proton affinity (kJ/mol)
COc1cccc(C(=O)OCNC(C)=[OH+])c1	O	920.8
C[OH+]c1cccc(C(=O)OCNC(C)=O)c1	O	778.8

COc1cccc(C(=O)OCOC(C)=O)c1:

ion formed	atom	proton affinity (kJ/mol)
COc1cccc(C(=[OH+])OCOC(C)=O)c1	O	857.7
C[OH+]c1cccc(C(=O)OCOC(C)=O)c1	O	777.8

COc1cccc(C(=O)OCS(C)(=O)=O)c1:

ion formed	atom	proton affinity (kJ/mol)
COc1cccc(C(=O)OCS(C)(=O)=[OH+])c1	O	843.2
COc1cccc(C(=[OH+])OCS(C)(=O)=O)c1	O	833.1
C[OH+]c1cccc(C(=O)OCS(C)(=O)=O)c1	O	770.8
COc1cccc(C(=O)[OH+]CS(C)(=O)=O)c1	O	768.1

COc1cccc(C(=O)OC[N+](=O)[O-])c1:

ion formed	atom	proton affinity (kJ/mol)
COc1cccc(C(=[OH+])OC[N+](=O)[O-])c1	O	815.5
C[OH+]c1cccc(C(=O)OC[N+](=O)[O-])c1	O	760.8